Reaction enthalpies from bond strengths (calculated, gas phase, 298.15 K, bond dissociation enthalpies in kJ/mol, from a machine-learned potential, ±2 kJ/mol)

COC(=O)CC(=O)NCBr + O → O=C(O)NCBr + COC(C)=O
Broken: C-C in COC(=O)CC(=O)NCBr 361.4, O-H in O 496.4
Formed: C-O in O=C(O)NCBr 463.3, C-H in COC(C)=O 412.1
ΔH = 857.8 - 875.4 = -17.6 kJ/mol

COC(=O)CC(=O)NCC(=O)O + ClCl → O=C(O)Cl + COC(=O)CC(=O)NCCl
Broken: C-C in COC(=O)CC(=O)NCC(=O)O 356.1, Cl-Cl in ClCl 242.0
Formed: C-Cl in O=C(O)Cl 352.0, C-Cl in COC(=O)CC(=O)NCCl 325.1
ΔH = 598.1 - 677.1 = -79.0 kJ/mol

COC(=O)CC(=O)NCC(C)(C)C + C → CNCC(C)(C)C + COC(=O)CC=O
Broken: N-C in COC(=O)CC(=O)NCC(C)(C)C 419.6, C-H in C 438.0
Formed: N-C in CNCC(C)(C)C 336.1, C-H in COC(=O)CC=O 376.0
ΔH = 857.6 - 712.1 = 145.5 kJ/mol

COC(=O)CC(=O)NCC(C)C + CCl → C + COC(=O)CC(=O)NCC(C)CCl
Broken: H-C in COC(=O)CC(=O)NCC(C)C 425.8, C-Cl in CCl 349.7
Formed: H-C in C 438.0, C-Cl in COC(=O)CC(=O)NCC(C)CCl 357.1
ΔH = 775.5 - 795.1 = -19.6 kJ/mol

COC(=O)CC(=O)NCC(N)=O + C → CC(=O)CC(=O)NCC(N)=O + CO
Broken: C-O in COC(=O)CC(=O)NCC(N)=O 427.7, C-H in C 438.0
Formed: C-C in CC(=O)CC(=O)NCC(N)=O 362.9, O-H in CO 438.1
ΔH = 865.7 - 801.0 = 64.7 kJ/mol

COC(=O)CC(=O)NCC1CC1 + O → COC(=O)CC(=O)NO + CC1CC1
Broken: N-C in COC(=O)CC(=O)NCC1CC1 402.7, O-H in O 496.4
Formed: N-O in COC(=O)CC(=O)NO 304.2, C-H in CC1CC1 412.2
ΔH = 899.1 - 716.4 = 182.7 kJ/mol

COC(=O)CC(=O)NCCN + N → NCN + CNC(=O)CC(=O)OC
Broken: C-C in COC(=O)CC(=O)NCCN 319.0, N-H in N 448.6
Formed: C-N in NCN 342.5, C-H in CNC(=O)CC(=O)OC 391.2
ΔH = 767.6 - 733.7 = 33.9 kJ/mol

COC(=O)CC(=O)NCCc1ccccc1 + C → CCC(=O)NCCc1ccccc1 + COC=O
Broken: C-C in COC(=O)CC(=O)NCCc1ccccc1 379.7, C-H in C 438.0
Formed: C-C in CCC(=O)NCCc1ccccc1 361.2, C-H in COC=O 415.9
ΔH = 817.7 - 777.1 = 40.6 kJ/mol

COC(=O)CC(=O)NCF + CCl → COC(C)=O + O=C(CCl)NCF
Broken: C-C in COC(=O)CC(=O)NCF 379.2, C-Cl in CCl 349.7
Formed: C-C in COC(C)=O 395.3, C-Cl in O=C(CCl)NCF 332.5
ΔH = 728.9 - 727.8 = 1.1 kJ/mol